Electron affinities of radicals, calculated (gas phase, 298.15 K, machine-learned potential, ±0.5 kcal/mol)

{"radical": "[CH2]C(=O)N(C)CC(N)=O", "anion": "[CH2-]C(=O)N(C)CC(N)=O", "electron_affinity_kcal_per_mol": 48.7}
{"radical": "CC(=O)N(C)[CH]C(N)=O", "anion": "CC(=O)N(C)[CH-]C(N)=O", "electron_affinity_kcal_per_mol": 41.2}
{"radical": "CC(=O)N(C)CC([NH])=O", "anion": "CC(=O)N(C)CC([NH-])=O", "electron_affinity_kcal_per_mol": 76.9}
{"radical": "O=C([S])CF", "anion": "O=C([S-])CF", "electron_affinity_kcal_per_mol": 73.7}
{"radical": "O=C(S)[CH]F", "anion": "O=C(S)[CH-]F", "electron_affinity_kcal_per_mol": 49.6}